Computed heats of reaction (gas phase, 298.15 K, ±0.03 eV)

reaction	ΔH (eV)	Gibbs energy of reaction (eV)	log10 K
O=Cc1ccnc(F)n1 + CN (methylamine) → CN=Cc1ccnc(F)n1 + O (water)	-0.362	-0.307	5.2
O=Cc1ccnc(F)n1 + C#N (hydrogen cyanide) → N#CC(O)c1ccnc(F)n1	-0.532	-0.048	0.8
O=Cc1ccnc(F)n1 + O[N+](=O)[O-] (nitric acid) → O=Cc1cc([N+](=O)[O-])nc(F)n1 + O (water)	-1.008	-0.953	16.1
O=Cc1ccnc(F)n1 + OO (hydrogen peroxide) → O=C(O)c1ccnc(F)n1 + O (water)	-3.781	-3.707	62.7
O=Cc1ccnc(F)n1 + NO (hydroxylamine) → ON=Cc1ccnc(F)n1 + O (water)	-0.666	-0.606	10.2
O=Cc1ccnc(F)n1 + [H][H] (hydrogen) → OCc1ccnc(F)n1	-0.856	-0.487	8.2
O=Cc1ccnc(F)n1 + ClCl (chlorine) → O=Cc1cc(Cl)nc(F)n1 + Cl (hydrogen chloride)	-1.268	-1.247	21.1
O=Cc1ccnc(O)n1 + NO (hydroxylamine) → ON=Cc1ccnc(O)n1 + O (water)	-0.648	-0.587	9.9
O=Cc1ccnc(O)n1 + O[N+](=O)[O-] (nitric acid) → O=Cc1cc([N+](=O)[O-])nc(O)n1 + O (water)	-1.072	-1.017	17.2
O=Cc1ccnc(O)n1 + O[N+](=O)[O-] (nitric acid) → O=Cc1nc(O)ncc1[N+](=O)[O-] + O (water)	-0.812	-0.760	12.8
O=Cc1ccnc(O)n1 + CO (methanol) → COC(O)c1ccnc(O)n1	-0.546	0.010	-0.2
O=Cc1ccnc(O)n1 + OO (hydrogen peroxide) → O=C(O)c1ccnc(O)n1 + O (water)	-3.813	-3.738	63.2
O=Cc1ccnc(O)n1 + [H][H] (hydrogen) → OCc1ccnc(O)n1	-0.857	-0.486	8.2
O=Cc1ccnc(O)n1 + ClCl (chlorine) → O=Cc1cc(Cl)nc(O)n1 + Cl (hydrogen chloride)	-1.294	-1.273	21.5
O=Cc1ccnc(S)n1 + CO (methanol) → COC(O)c1ccnc(S)n1	-0.540	0.018	-0.3
O=Cc1ccnc(S)n1 + ClCl (chlorine) → O=Cc1cc(Cl)nc(S)n1 + Cl (hydrogen chloride)	-1.299	-1.278	21.6
O=Cc1ccnc(S)n1 + O[N+](=O)[O-] (nitric acid) → O=Cc1cc([N+](=O)[O-])nc(S)n1 + O (water)	-1.076	-1.021	17.3
O=Cc1ccnc(S)n1 + CN (methylamine) → CN=Cc1ccnc(S)n1 + O (water)	-0.343	-0.287	4.9
O=Cc1ccnc(S)n1 + O (water) → OC(O)c1ccnc(S)n1	-0.316	0.176	-3.0
O=Cc1ccnc(S)n1 + [H][H] (hydrogen) → OCc1ccnc(S)n1	-0.847	-0.477	8.1
O=Cc1ccnc(S)n1 + OO (hydrogen peroxide) → O=C(O)c1ccnc(S)n1 + O (water)	-3.799	-3.726	63.0
O=Cc1nccc(O)n1 + CN (methylamine) → CN=Cc1nccc(O)n1 + O (water)	-0.298	-0.245	4.1
O=Cc1nccc(O)n1 + ClCl (chlorine) → O=Cc1ncc(Cl)c(O)n1 + Cl (hydrogen chloride)	-1.113	-1.092	18.5
O=Cc1nccc(O)n1 + NO (hydroxylamine) → ON=Cc1nccc(O)n1 + O (water)	-0.687	-0.590	10.0
O=Cc1nccc(O)n1 + ClCl (chlorine) → O=Cc1nc(O)cc(Cl)n1 + Cl (hydrogen chloride)	-1.286	-1.265	21.4
O=Cc1nccc(O)n1 + C (methane) → C=O (formaldehyde) + Cc1nccc(O)n1	0.243	0.165	-2.8
O=Cc1nccc(O)n1 + O[N+](=O)[O-] (nitric acid) → O=Cc1nc(O)cc([N+](=O)[O-])n1 + O (water)	-1.082	-1.026	17.3
O=Cc1nccc(O)n1 + C#N (hydrogen cyanide) → N#CC(O)c1nccc(O)n1	-0.690	-0.202	3.4
O=Cc1nccc(O)n1 + [H][H] (hydrogen) → OCc1nccc(O)n1	-0.972	-0.595	10.1